# Calculated heats of reaction (gas phase, 298.15 K, machine-learned potential, ±3 kJ/mol)

reaction                                                                                ΔH (kJ/mol)
COc1csc(O)n1 + chlorine, ClCl = Oc1nc(OCCl)cs1 + hydrogen chloride, Cl                  -126.0
COc1csc(O)n1 + nitric acid, O[N+](=O)[O-] = COc1nc(O)sc1[N+](=O)[O-] + water, O         -105.4
COc1csc(O)n1 + chlorine, ClCl = COc1nc(O)sc1Cl + hydrogen chloride, Cl                  -97.2
O=[N+]([O-])N1CCCO1 + chlorine, ClCl = O=[N+]([O-])N1CC(Cl)CO1 + hydrogen chloride, Cl  -112.7
O=[N+]([O-])N1CCCO1 + chlorine, ClCl = O=[N+]([O-])N1CCC(Cl)O1 + hydrogen chloride, Cl  -126.2
Oc1cncnc1 + chlorine, ClCl = Oc1cnc(Cl)nc1 + hydrogen chloride, Cl                      -120.8
Oc1cncnc1 + nitric acid, O[N+](=O)[O-] = O=[N+]([O-])c1ncncc1O + water, O               -127.8
Oc1cncnc1 + nitric acid, O[N+](=O)[O-] = O=[N+]([O-])c1ncc(O)cn1 + water, O             -101.7
Oc1cncnc1 + chlorine, ClCl = Oc1cncnc1Cl + hydrogen chloride, Cl                        -136.3
NCCC=CCC1CC1 + water, O = NCCC(O)CCC1CC1                                                -48.4
NCCC=CCC1CC1 + hydrogen, [H][H] = NCCCCCC1CC1                                           -113.5
NCCC=CCC1CC1 + hydrogen, [H][H] = CC(C)CC=CCCN                                          -158.5
NCCC=CCC1CC1 + hydrogen, [H][H] = CCCCC=CCCN                                            -147.6
NCCC=CCC1CC1 + 1,3-butadiene, C=CC=C = NCCC1CC=CCC1CC1CC1                               -156.0
NCCC=CCC1CC1 + hydrogen chloride, Cl = NCCCC(Cl)CC1CC1                                  -64.5
NCCC=CCC1CC1 + bromine, BrBr = NCCC(Br)C(Br)CC1CC1                                      -126.5
NCCC=CCC1CC1 + water, O = NCCCC(O)CC1CC1                                                -47.5
C=CC(Br)OC(C)=N + hydrogen, [H][H] = CCC(Br)OC(C)=N                                     -135.6
C=CC(Br)OC(C)=N + hydrogen bromide, Br = CC(=N)OC(Br)C(C)Br                             -83.5
C=CC(Br)OC(C)=N + methane, C = C=CC(Br)OC=N + ethane, CC                                39.0
C=CC(Br)OC(C)=N + hydrogen chloride, Cl = C=CC(Cl)OC(C)=N + hydrogen bromide, Br        7.5
C=CC(Br)OC(C)=N + chlorine, ClCl = C=CC(Cl)(Br)OC(C)=N + hydrogen chloride, Cl          -95.7
C=CC(Br)OC(C)=N + chlorine, ClCl = C=CC(Br)OC(=N)CCl + hydrogen chloride, Cl            -106.7
C=CC(Br)OC(C)=N + bromine, BrBr = CC(=N)OC(Br)C(Br)CBr                                  -111.8
C=CC(Br)OC(C)=N + hydrogen chloride, Cl = CC(=N)OC(Br)CCCl                              -65.1
CS(=O)(=O)C1=CCCC1 + hydrogen chloride, Cl = CS(=O)(=O)C1(Cl)CCCC1                      -54.9
CS(=O)(=O)C1=CCCC1 + bromine, BrBr = CS(=O)(=O)C1(Br)CCCC1Br                            -104.7
CS(=O)(=O)C1=CCCC1 + chlorine, ClCl = CS(=O)(=O)C1=CCC(Cl)C1 + hydrogen chloride, Cl    -127.3
CS(=O)(=O)C1=CCCC1 + hydrogen, [H][H] = methylsulfonylcyclopentane, CS(=O)(=O)C1CCCC1   -122.1
CS(=O)(=O)C1=CCCC1 + hydrogen bromide, Br = CS(=O)(=O)C1CCCC1Br                         -71.8
CS(=O)(=O)C1=CCCC1 + water, O = CS(=O)(=O)C1CCCC1O                                      -51.8
CS(=O)(=O)C1=CCCC1 + hydrogen chloride, Cl = CS(=O)(=O)C1CCCC1Cl                        -64.6
CS(=O)(=O)C1=CCCC1 + chlorine, ClCl = CS(=O)(=O)C1=CC(Cl)CC1 + hydrogen chloride, Cl    -125.1
CN(N)c1ccccc1 + chlorine, ClCl = CN(N)c1cccc(Cl)c1 + hydrogen chloride, Cl              -125.1
CN(N)c1ccccc1 + nitric acid, O[N+](=O)[O-] = CN(N)c1ccccc1[N+](=O)[O-] + water, O       -109.6
CN(N)c1ccccc1 + chlorine, ClCl = NN(CCl)c1ccccc1 + hydrogen chloride, Cl                -138.7
CN(N)c1ccccc1 + chlorine, ClCl = CN(N)c1ccccc1Cl + hydrogen chloride, Cl                -115.3
CN(N)c1ccccc1 + nitric acid, O[N+](=O)[O-] = CN(N)c1ccc([N+](=O)[O-])cc1 + water, O     -136.4
CC1C=CCCC1C + hydrogen bromide, Br = CC1CCCC(Br)C1C                                     -75.7
CC1C=CCCC1C + hydrogen chloride, Cl = CC1CCCC(Cl)C1C                                    -67.7
CC1C=CCCC1C + water, O = CC1CCC(O)CC1C                                                  -43.1
CC1C=CCCC1C + chlorine, ClCl = CC1CCC=CC1(C)Cl + hydrogen chloride, Cl                  -137.9
CC1C=CCCC1C + hydrogen chloride, Cl = CC1CCC(Cl)CC1C                                    -69.0
CC1C=CCCC1C + water, O = CC1CCCC(O)C1C                                                  -43.4
CC1C=CCCC1C + chlorine, ClCl = CC1CCC=CC1CCl + hydrogen chloride, Cl                    -119.2
CC1C=CCCC1C + hydrogen, [H][H] = CC1CCCCC1C                                             -118.7